Computed bond dissociation enthalpy by substituent (isolated molecules, 298.15 K, machine-learned potential, ±2 kJ/mol)

substituent: molecule | product | bond dissociation enthalpy (kJ/mol)
- isopropenyl: C=C(C)CO[N+](=O)[O-] | C=C(C)[CH]O[N+](=O)[O-] + [H] | 362.3
- 4-cyanophenyl: N#Cc1ccc(CO[N+](=O)[O-])cc1 | N#Cc1ccc([CH]O[N+](=O)[O-])cc1 + [H] | 363.2
- cyano: N#CCO[N+](=O)[O-] | N#C[CH]O[N+](=O)[O-] + [H] | 384.7
- silyl: O=[N+]([O-])OC[SiH3] | O=[N+]([O-])O[CH][SiH3] + [H] | 392.6
- trimethylsilyl: C[Si](C)(C)CO[N+](=O)[O-] | C[Si](C)(C)[CH]O[N+](=O)[O-] + [H] | 393.5

- tert-butyl: Cc1ccc(C(C)(C)C)[nH]1 | Cc1[c]cc(C(C)(C)C)[nH]1 + [H] | 498.4
- methyl: Cc1ccc(C)[nH]1 | Cc1[c]cc(C)[nH]1 + [H] | 498.6
- hydroxymethyl: Cc1ccc(CO)[nH]1 | Cc1[c]cc(CO)[nH]1 + [H] | 499.3
- 2-furyl: Cc1ccc(-c2ccco2)[nH]1 | Cc1[c]cc(-c2ccco2)[nH]1 + [H] | 500.0
- 4-nitrophenyl: Cc1ccc(-c2ccc([N+](=O)[O-])cc2)[nH]1 | Cc1[c]cc(-c2ccc([N+](=O)[O-])cc2)[nH]1 + [H] | 500.9

- aminomethyl: CC(=O)NCOC(=O)NCCN | CC(=O)NC[O] + NCCN[C]=O | 421.7
- tert-butyl: CC(=O)NCOC(=O)NCC(C)(C)C | CC(=O)NC[O] + CC(C)(C)CN[C]=O | 424.0
- hydroxy: CC(=O)NCOC(=O)NCO | CC(=O)NC[O] + O=[C]NCO | 428.0
- chloro: CC(=O)NCOC(=O)NCCl | CC(=O)NC[O] + O=[C]NCCl | 429.1
- nitro: CC(=O)NCOC(=O)NC[N+](=O)[O-] | CC(=O)NC[O] + O=[C]NC[N+](=O)[O-] | 435.1